**Electron affinities of radicals, calculated (gas phase, 298.15 K, from a machine-learned potential, ±2 kJ/mol)**

| radical | anion | electron affinity (kJ/mol) |
| --- | --- | --- |
| [NH]C1CC(C(F)(F)F)CC1C(F)F | [NH-]C1CC(C(F)(F)F)CC1C(F)F | 165 |